# Calculated geometry (gas phase, Å, at the energy minimum)

## Cl[C@@H]1CCc2cnsc2C1, C7H8ClNS

Rotational constants (GHz): 2.391, 0.589, 0.482

18
Cl[C@@H]1CCc2cnsc2C1 C7H8ClNS
Cl -1.6536 1.4285 -2.6063
C -1.0995 0.6443 -1.0947
C -0.1529 1.5639 -0.3413
C 0.1753 0.9727 1.0310
C 0.5274 -0.4806 0.9082
C 1.1774 -1.2985 1.8698
N 1.3687 -2.5615 1.5462
S 0.7571 -2.8228 0.0383
C 0.2258 -1.2205 -0.2063
C -0.4390 -0.6841 -1.4375
H -2.0011 0.4745 -0.5069
H -0.6046 2.5482 -0.2346
H 0.7594 1.6798 -0.9302
H 0.9962 1.5265 1.4876
H -0.6859 1.0864 1.6945
H 1.5242 -0.9574 2.8361
H -1.1764 -1.3824 -1.8315
H 0.3016 -0.5170 -2.2224

## Cl[C@@H]1CN[C@H](C#Cn2ccnn2)C1, C8H9ClN4

Rotational constants (GHz): 1.671, 0.312, 0.281

22
Cl[C@@H]1CN[C@H](C#Cn2ccnn2)C1 C8H9ClN4
Cl -1.3952 1.3272 2.0629
C -0.0330 2.3924 1.5733
C -0.3952 3.1241 0.2877
N -0.2305 2.1456 -0.7828
C 0.8835 1.2609 -0.3685
C 0.5697 -0.1407 -0.6247
C 0.2887 -1.2918 -0.8327
N -0.0416 -2.5863 -1.0423
C -0.8317 -3.3842 -0.2739
C -0.8362 -4.5799 -0.9292
N -0.0627 -4.4682 -2.0511
N 0.4193 -3.2740 -2.1296
C 1.1592 1.5582 1.1371
H 0.1665 3.0401 2.4209
H 0.3183 3.9409 0.1490
H -1.4000 3.5365 0.2884
H -1.0708 1.5849 -0.8393
H 1.7703 1.5145 -0.9502
H -1.2922 -3.0262 0.6270
H -1.3340 -5.4974 -0.6784
H 1.2883 0.6571 1.7281
H 2.0594 2.1663 1.2285

## Cl[C@@H]1CN[C@@]2(CCOC#CC3CCCC3)CCCC[C@H]12, C17H26ClNO

Rotational constants (GHz): 0.473, 0.204, 0.190

46
Cl[C@@H]1CN[C@@]2(CCOC#CC3CCCC3)CCCC[C@H]12 C17H26ClNO
Cl 0.8900 1.4680 -3.6080
C 2.1960 0.3915 -2.9962
C 2.0041 -1.0671 -3.4669
N 2.0816 -1.8636 -2.2312
C 1.5149 -1.0356 -1.1608
C -0.0174 -0.8921 -1.2819
C -0.8121 -2.1725 -1.1175
O -0.9428 -2.5991 0.2616
C -1.6219 -1.7603 0.9983
C -2.2325 -0.9875 1.6937
C -2.9136 0.0122 2.5234
C -3.8520 0.8829 1.6753
C -2.9009 1.8299 0.9321
C -1.6745 1.9971 1.8630
C -1.9254 1.0609 3.0587
C 1.9504 -1.4725 0.2341
C 1.6271 -0.3761 1.2574
C 2.2014 0.9926 0.8748
C 1.8602 1.4176 -0.5595
C 2.2466 0.2751 -1.4741
H 3.1028 0.8353 -3.3923
H 1.0469 -1.1537 -3.9875
H 2.7906 -1.3692 -4.1566
H 1.6214 -2.7579 -2.3338
H -0.4065 -0.1650 -0.5672
H -0.2621 -0.4923 -2.2670
H -0.3456 -3.0230 -1.6109
H -1.8180 -2.0457 -1.5192
H -3.4466 -0.4918 3.3298
H -4.4827 0.2977 1.0095
H -4.4978 1.4479 2.3503
H -2.5960 1.3806 -0.0128
H -3.3771 2.7801 0.6982
H -1.5463 3.0278 2.1893
H -0.7607 1.7124 1.3419
H -2.4094 1.6064 3.8706
H -1.0133 0.6137 3.4492
H 1.4757 -2.4088 0.5278
H 3.0286 -1.6464 0.1958
H 2.0206 -0.6691 2.2321
H 0.5452 -0.3009 1.3806
H 3.2911 0.9550 0.9662
H 1.8534 1.7461 1.5834
H 2.4088 2.3237 -0.8230
H 0.7997 1.6542 -0.6599
H 3.2983 0.0415 -1.2708